# Computed electron affinities of radicals (gas phase, 298.15 K, ±0.6 kcal/mol)

radical                      anion                         electron affinity (kcal/mol)
C=CC1=CC(c2ccccc2)=N[N]1     C=Cc1cc(-c2ccccc2)n[n-]1      67.3
CCN[C](C(=O)O)c1ccc(C#N)cc1  CCN[C-](C(=O)O)c1ccc(C#N)cc1  52.1